Geometry and vibrations, computed (gas phase, Å, at the energy minimum)

**CS(=O)(=O)c1cc(C(F)F)cc2cncnc12, C10H8F2N2O2S**

Frequencies (harmonic, cm-1): 26, 55, 83, 93, 122, 160, 182, 199, 212, 245, 280, 302, 320, 346, 384, 432, 468, 486, 519, 530, 553, 565, 594, 641, 666, 712, 787, 802, 827, 868, 910, 945, 964, 970, 984, 986, 1013, 1031, 1103, 1117, 1128, 1180, 1199, 1215, 1253, 1279, 1339, 1347, 1376, 1379, 1394, 1413, 1420, 1450, 1454, 1465, 1473, 1512, 1613, 1628, 1674, 3061, 3094, 3157, 3165, 3188, 3196, 3197, 3202
Zero-point energy: 460 kJ/mol
Entropy at 298.15 K (vibrations below 60 cm^-1 counted as 60): 504.7 J/(mol K)
Rotational constants (GHz): 0.531, 0.367, 0.232

25
CS(=O)(=O)c1cc(C(F)F)cc2cncnc12 C10H8F2N2O2S
C 1.071 -0.833 0.680
O 2.605 -1.389 -1.617
H 1.914 -1.507 0.606
C -2.173 1.814 0.866
H -0.240 -0.236 -3.282
H -2.285 2.649 -2.244
H 1.143 -1.104 -4.025
C -0.641 0.228 2.011
H -1.142 0.390 2.955
C 0.661 -0.168 -0.445
H 0.148 -1.928 -2.792
F 0.914 -2.729 2.841
N -2.592 2.436 -0.209
C -1.086 0.910 0.855
H 1.934 -1.123 3.395
C -1.924 2.148 -1.356
S 1.654 -0.357 -1.912
O 2.105 0.940 -2.308
N -0.902 1.340 -1.508
C -0.453 0.714 -0.389
C 0.541 -0.973 -3.128
C 0.918 -1.398 3.111
C 0.412 -0.640 1.918
F 0.115 -1.198 4.183
H -2.695 2.016 1.795

**C=CO[C@H](/C=C/CCl)CC(C)=O, C9H13ClO2**

Frequencies (harmonic, cm-1): 32, 36, 40, 65, 90, 107, 158, 167, 183, 226, 266, 285, 335, 375, 448, 477, 492, 525, 595, 637, 713, 721, 822, 840, 852, 890, 922, 958, 971, 995, 997, 1016, 1050, 1077, 1106, 1148, 1171, 1210, 1238, 1243, 1279, 1304, 1318, 1329, 1358, 1371, 1399, 1414, 1454, 1469, 1484, 1484, 1494, 1676, 1725, 1766, 3035, 3055, 3076, 3095, 3107, 3111, 3151, 3155, 3164, 3169, 3174, 3207, 3269
Zero-point energy: 536 kJ/mol
Entropy at 298.15 K (vibrations below 60 cm^-1 counted as 60): 498.0 J/(mol K)
Rotational constants (GHz): 1.173, 0.434, 0.348

25
C=CO[C@H](/C=C/CCl)CC(C)=O C9H13ClO2
O -0.304 -1.027 -2.092
C -1.075 -0.378 -1.416
H -2.998 0.522 -1.672
H 0.330 -3.081 0.196
H 1.850 0.903 -1.017
O 0.267 -0.982 2.028
H -1.536 -1.602 0.255
C 0.699 0.928 0.739
C -1.970 0.674 -2.002
C 1.464 1.494 -0.194
H -1.648 1.648 -1.628
C 0.317 -3.278 1.256
C 1.791 2.943 -0.190
H -1.800 0.118 0.568
H 0.265 -2.570 3.246
H 1.458 3.429 0.721
Cl 0.954 3.769 -1.553
H 0.340 -4.305 1.582
C -1.139 -0.600 0.084
C 0.282 -2.329 2.193
H -1.911 0.660 -3.086
H 0.293 1.518 1.554
C 0.264 -0.501 0.689
H 0.957 -1.083 0.080
H 2.850 3.129 -0.341

**CO[N@]1C[C@H]1c1ccccc1, C9H11NO**

Frequencies (harmonic, cm-1): 38, 76, 93, 151, 209, 236, 336, 373, 410, 420, 491, 532, 592, 627, 708, 746, 781, 818, 852, 860, 930, 954, 988, 1003, 1005, 1018, 1050, 1084, 1099, 1106, 1123, 1156, 1173, 1186, 1199, 1214, 1235, 1248, 1324, 1356, 1408, 1463, 1479, 1487, 1495, 1520, 1538, 1632, 1657, 3018, 3092, 3136, 3147, 3172, 3175, 3182, 3190, 3199, 3208, 3240
Zero-point energy: 480 kJ/mol
Entropy at 298.15 K (vibrations below 60 cm^-1 counted as 60): 413.0 J/(mol K)
Rotational constants (GHz): 2.667, 0.590, 0.578

22
CO[N@]1C[C@H]1c1ccccc1 C9H11NO
H 0.759 -3.247 -1.569
C 0.645 0.334 -0.856
N 0.183 -0.802 -1.699
H -3.214 0.236 1.726
O 1.317 -1.409 -2.333
H 1.921 -2.333 -0.577
H 1.532 1.553 1.366
H -0.932 0.922 -2.308
C -2.177 0.532 1.648
C 0.490 1.268 1.444
C -1.559 1.191 2.707
C -1.466 0.246 0.489
H 0.770 0.807 -3.005
H -1.943 -0.282 -0.325
H 1.721 0.414 -0.785
H 0.266 2.066 3.421
H -2.115 1.410 3.608
C 0.081 0.556 -2.212
H 2.446 -3.053 -2.120
C -0.124 0.614 0.377
C 1.619 -2.579 -1.598
C -0.223 1.558 2.602